## Bond strengths (calculated, isolated molecules, 298.15 K, from a machine-learned potential, ±2 kJ/mol)

### COC(=O)C1CCN(NC(C)=O)C1

bond: radicals formed | bond dissociation enthalpy (kJ/mol)
C-O: C[O] + CC(=O)NN1CCC([C]=O)C1 | 418.8
C-H: [CH2]OC(=O)C1CCN(NC(C)=O)C1 + [H] | 415.6
C-H: COC(=O)C1[CH]CN(NC(C)=O)C1 + [H] | 410.6
C-H: [CH2]C(=O)NN1CCC(C(=O)OC)C1 + [H] | 410.3
C-H: COC(=O)C1C[CH]N(NC(C)=O)C1 + [H] | 388.4
C-H: COC(=O)C1[CH]N(NC(C)=O)CC1 + [H] | 383.5
C-C: CO[C]=O + CC(=O)NN1C[CH]CC1 | 379.5
C-H: COC(=O)[C]1CCN(NC(C)=O)C1 + [H] | 376.0
C-C: COC(=O)C1CCN(N[C]=O)C1 + [CH3] | 365.8
C-O: [CH3] + CC(=O)NN1CCC(C([O])=O)C1 | 364.2
N-H: COC(=O)C1CCN([N]C(C)=O)C1 + [H] | 337.3
C-N: COC(=O)C1CCN([NH])C1 + C[C]=O | 315.5
N-N: COC(=O)C1CC[N]C1 + CC([NH])=O | 286.6

### COC(=O)C1CCN(O)C1

C-O: C[O] + O=[C]C1CCN(O)C1 | 420.2
C-H: [CH2]OC(=O)C1CCN(O)C1 + [H] | 415.5
C-H: COC(=O)C1[CH]CN(O)C1 + [H] | 413.5
C-H: COC(=O)C1C[CH]N(O)C1 + [H] | 397.1
C-H: COC(=O)C1[CH]N(O)CC1 + [H] | 390.7
C-C: CO[C]=O + ON1C[CH]CC1 | 384.1
C-H: COC(=O)[C]1CCN(O)C1 + [H] | 380.2
C-O: [CH3] + [O]C(=O)C1CCN(O)C1 | 364.9
O-H: COC(=O)C1CCN([O])C1 + [H] | 310.4
N-O: COC(=O)C1CC[N]C1 + [OH] | 251.7

### COC(=O)C1CCN(OC)C1

C-O: C[O] + CON1CCC([C]=O)C1 | 419.5
C-H: COC(=O)C1[CH]CN(OC)C1 + [H] | 416.6
C-H: [CH2]OC(=O)C1CCN(OC)C1 + [H] | 415.7
C-H: [CH2]ON1CCC(C(=O)OC)C1 + [H] | 403.4
C-H: COC(=O)C1C[CH]N(OC)C1 + [H] | 396.1
C-H: COC(=O)C1[CH]N(OC)CC1 + [H] | 395.7
C-C: CO[C]=O + CON1C[CH]CC1 | 384.7
C-H: COC(=O)[C]1CCN(OC)C1 + [H] | 379.7
C-O: [CH3] + CON1CCC(C([O])=O)C1 | 362.8
C-O: COC(=O)C1CCN([O])C1 + [CH3] | 224.0
N-O: COC(=O)C1CC[N]C1 + C[O] | 219.3

### COC(=O)C1CCN(SC)C1

C-O: C[O] + CSN1CCC([C]=O)C1 | 421.7
C-H: [CH2]OC(=O)C1CCN(SC)C1 + [H] | 416.0
C-H: COC(=O)C1[CH]CN(SC)C1 + [H] | 411.8
C-H: [CH2]SN1CCC(C(=O)OC)C1 + [H] | 392.1
C-H: COC(=O)C1C[CH]N(SC)C1 + [H] | 383.1
C-C: CO[C]=O + CSN1C[CH]CC1 | 381.3
C-H: COC(=O)[C]1CCN(SC)C1 + [H] | 380.1
C-H: COC(=O)C1[CH]N(SC)CC1 + [H] | 375.8
C-O: [CH3] + CSN1CCC(C([O])=O)C1 | 367.8
N-S: COC(=O)C1CC[N]C1 + C[S] | 246.2
C-S: COC(=O)C1CCN([S])C1 + [CH3] | 238.4